# Proton affinities (calculated, isolated molecules, 298.15 K, machine-learned potential, ±2 kJ/mol)

## C#CC1CCC1CC(C)=O

| ion formed | atom | proton affinity (kJ/mol) |
| --- | --- | --- |
| C#CC1CCC1CC(C)=[OH+] | O | 868 |

## O=CC(=O)C(=O)O

| ion formed | atom | proton affinity (kJ/mol) |
| --- | --- | --- |
| O=CC(=O)C(O)=[OH+] | O | 768 |
| O=CC(=[OH+])C(=O)O | O | 713 |
| O=CC(=O)C(=O)[OH2+] | O | 672 |

## O=CCNc1cccc(CO)c1

| ion formed | atom | proton affinity (kJ/mol) |
| --- | --- | --- |
| O=CC[NH2+]c1cccc(CO)c1 | N | 914 |
| O=CCNc1cccc(C[OH2+])c1 | O | 835 |

## NC1C=C(B(O)O)C1

| ion formed | atom | proton affinity (kJ/mol) |
| --- | --- | --- |
| [NH3+]C1C=C(B(O)O)C1 | N | 920 |
| NC1C=C(B(O)[OH2+])C1 | O | 768 |

## C=Cc1cccc(C=CCC(=O)OC)c1

| ion formed | atom | proton affinity (kJ/mol) |
| --- | --- | --- |
| C=Cc1cccc(C=CCC(=[OH+])OC)c1 | O | 859 |
| C=Cc1cccc(C=CCC(=O)[OH+]C)c1 | O | 793 |

## CC(C)(C)CC(N)O

| ion formed | atom | proton affinity (kJ/mol) |
| --- | --- | --- |
| CC(C)(C)CC([NH3+])O | N | 915 |

## CN(C)CC(O)(C#N)c1ccc(F)cc1

| ion formed | atom | proton affinity (kJ/mol) |
| --- | --- | --- |
| C[NH+](C)CC(O)(C#N)c1ccc(F)cc1 | N | 937 |
| CN(C)CC(O)(C#[NH+])c1ccc(F)cc1 | N | 811 |

## CC(=O)Oc1ccc([N+](=O)[O-])s1

| ion formed | atom | proton affinity (kJ/mol) |
| --- | --- | --- |
| CC(=[OH+])Oc1ccc([N+](=O)[O-])s1 | O | 768 |

## Nc1ccc(-c2cccs2)cc1 (2-(4-aminophenyl)thiophene)

| ion formed | atom | proton affinity (kJ/mol) |
| --- | --- | --- |
| [NH3+]c1ccc(-c2cccs2)cc1 | N | 884 |

## C=CCOc1cccc(CN)c1

| ion formed | atom | proton affinity (kJ/mol) |
| --- | --- | --- |
| C=CCOc1cccc(C[NH3+])c1 | N | 934 |
| C=CC[OH+]c1cccc(CN)c1 | O | 827 |

## N#CCCC(C#N)C(=O)O

| ion formed | atom | proton affinity (kJ/mol) |
| --- | --- | --- |
| N#CC(CCC#[NH+])C(=O)O | N | 796 |
| N#CCCC(C#[NH+])C(=O)O | N | 782 |
| N#CCCC(C#N)C(O)=[OH+] | O | 772 |
| N#CCCC(C#N)C(=O)[OH2+] | O | 712 |